# Geometry, computed (isolated molecules, Å, at the energy minimum)

31
C7H15N5O3S
H -1.1514 -0.0569 2.8471
H -3.2405 -0.1201 1.3333
C -2.1956 -1.7044 -0.9204
H 2.2684 0.6988 0.2144
O 0.6017 -2.0189 -0.3889
O -1.7295 2.5572 0.6027
H 1.4543 -1.3828 -3.4665
C 2.1843 -1.2106 -2.6783
H 1.3402 0.6617 -2.0885
N -2.3456 -2.7463 -1.3993
H 0.3817 -0.7113 1.3068
H -2.5690 0.3458 -0.8574
H -0.4268 1.0278 -0.8260
H 2.8957 -0.9416 -0.0052
C -1.9783 -0.3871 -0.3061
H 0.4032 2.6864 2.2512
N -0.0635 0.1670 1.0594
H 3.0806 -0.7749 -3.1171
C 2.6408 -0.0146 -0.5172
H 2.4536 -2.1687 -2.2365
H -0.4593 2.5983 3.7073
N -0.4857 2.7970 2.7183
C 1.6191 -0.2834 -1.6167
S -1.7075 2.0539 1.9408
C -0.4719 0.0501 -0.3543
O -2.8571 2.1381 2.7844
N 0.3373 -0.8350 -1.1505
C -1.2709 0.2958 1.8227
H 3.5511 0.3879 -0.9604
N -2.3030 -0.4301 1.1156
H 0.0435 -2.6790 -0.8151
SMILES: CC(C)N(O)[C@@H]1N[C@@H](S(N)(=O)=O)N[C@@H]1C#N